Electron affinities of radicals, computed (gas phase, 298.15 K, ±2 kJ/mol):

| radical | anion | electron affinity (kJ/mol) |
| --- | --- | --- |
| C=CC1CCCC(C)[N]1 | C=CC1CCCC(C)[N-]1 | 103.5 |
| CC(=O)c1cscc1C[NH] | CC(=O)c1cscc1C[NH-] | 127.2 |
| CC(C)(C)N[C](CN)C(=O)O | CC(C)(C)N[C-](CN)C(=O)O | 143.4 |
| N#Cc1ccc(C2CN2C[NH])cc1 | N#Cc1ccc(C2CN2C[NH-])cc1 | 144.3 |
| [CH2]C(=O)OC1CCC=C1C1CC1 | [CH2-]C(=O)OC1CCC=C1C1CC1 | 173.0 |
| O=C[CH]Oc1cccc(S)c1 | O=C[CH-]Oc1cccc(S)c1 | 201.7 |
| [CH2]C(=O)c1ccc(F)cc1 | [CH2-]C(=O)c1ccc(F)cc1 | 210.7 |
| [CH2]C(=O)c1cscc1CN | [CH2-]C(=O)c1cscc1CN | 220.6 |
| [S]COCOCS | [S-]COCOCS | 239.3 |
| O=CCOc1cccc([S])c1 | O=CCOc1cccc([S-])c1 | 250.0 |
| COC1=C[N]c2cc(C#N)ccc21 | COc1c[n-]c2cc(C#N)ccc12 | 258.6 |
| CCOC1(C(=O)[N]c2cc3ncsc3nn2)CCCCCNC1C | CCOC1(C(=O)[N-]c2cc3ncsc3nn2)CCCCCNC1C | 342.5 |